## Conformers (calculated, gas phase, atoms numbered as in the SMILES, hydrogens last, from a machine-learned potential, ±0.4 kJ/mol)

### CP(C)N1CC[C@H]2CCC[C@H]3[C@H](S(C)(=O)=O)CCC[C@H](NCCl)[C@@]231

conformer: shape, ΔE (kJ/mol)
- 1: C1-P2-N4-C5 -51°; C11-C12-S13-C14 -80°; C19-C20-N21-C22 69°; C20-N21-C22-Cl23 61°, 0.0
- 2: C1-P2-N4-C5 -43°; C11-C12-S13-C14 162°; C19-C20-N21-C22 71°; C20-N21-C22-Cl23 62°, 9.1
- 3: C1-P2-N4-C5 -52°; C11-C12-S13-C14 -81°; C19-C20-N21-C22 70°; C20-N21-C22-Cl23 -78°, 13.1
- 4: C1-P2-N4-C5 -52°; C11-C12-S13-C14 -81°; C19-C20-N21-C22 70°; C20-N21-C22-Cl23 174°, 25.9
- 5: C1-P2-N4-C5 -146°; C11-C12-S13-C14 157°; C19-C20-N21-C22 74°; C20-N21-C22-Cl23 62°, 33.0

### CP(C)N1CC[C@H]2CCC[C@H]3[C@H](S(C)(=O)=O)CCC[C@@H](NCCl)[C@@]231

- 1: C1-P2-N4-C5 48°; C11-C12-S13-C14 -80°; C19-C20-N21-C22 -95°; C20-N21-C22-Cl23 67°, 0.0
- 2: C1-P2-N4-C5 55°; C11-C12-S13-C14 -159°; C19-C20-N21-C22 -99°; C20-N21-C22-Cl23 64°, 11.2
- 3: C1-P2-N4-C5 46°; C11-C12-S13-C14 -78°; C19-C20-N21-C22 -62°; C20-N21-C22-Cl23 -168°, 22.3
- 4: C1-P2-N4-C5 -152°; C11-C12-S13-C14 -49°; C19-C20-N21-C22 -63°; C20-N21-C22-Cl23 -59°, 28.0
- 5: C1-P2-N4-C5 54°; C11-C12-S13-C14 -163°; C19-C20-N21-C22 -89°; C20-N21-C22-Cl23 -175°, 33.4

### O=C(O)C/C=C(/O)CCl

- 1: O1-C2-O3-H10 -1°; O1-C2-C4-C5 -34°; C2-C4-C5-C6 71°; C5-C6-O7-H14 -158°; C5-C6-C8-Cl9 134°, 0.0
- 2: O1-C2-O3-H10 1°; O1-C2-C4-C5 -103°; C2-C4-C5-C6 -90°; C5-C6-O7-H14 156°; C5-C6-C8-Cl9 -132°, 1.8
- 3: O1-C2-O3-H10 0°; O1-C2-C4-C5 -7°; C2-C4-C5-C6 -130°; C5-C6-O7-H14 4°; C5-C6-C8-Cl9 -97°, 3.5
- 4: O1-C2-O3-H10 0°; O1-C2-C4-C5 -11°; C2-C4-C5-C6 -136°; C5-C6-O7-H14 -7°; C5-C6-C8-Cl9 99°, 3.5

### C[C@]1(OC=O)C[C@H](C#Cc2cccnc2)S1

- 1: C1-C2-O3-C4 75°; C2-O3-C4-O5 0°, 0.0
- 2: C1-C2-O3-C4 71°; C2-O3-C4-O5 -1°, 1.8
- 3: C1-C2-O3-C4 -175°; C2-O3-C4-O5 3°, 3.4
- 4: C1-C2-O3-C4 -76°; C2-O3-C4-O5 -1°, 5.7
- 5: C1-C2-O3-C4 -70°; C2-O3-C4-O5 -1°, 7.0

### C[C@]1(OC=O)C[C@@H](C#Cc2cccnc2)S1

- 1: C1-C2-O3-C4 76°; C2-O3-C4-O5 0°, 0.0
- 2: C1-C2-O3-C4 -75°; C2-O3-C4-O5 0°, 5.2
- 3: C1-C2-O3-C4 -71°; C2-O3-C4-O5 0°, 8.9
- 4: C1-C2-O3-C4 -177°; C2-O3-C4-O5 4°, 10.1
- 5: C1-C2-O3-C4 -177°; C2-O3-C4-O5 4°, 11.1

### CC(C)(C)[C@]1(S(N)(=O)=O)CNCCN[C@H]1F

- 1: C1-C2-C5-S6 74°; C2-C5-S6-N7 -178°; C5-S6-N7-H26 41°; hydrogen bond N7-H···N11 2.11 Å, 0.0
- 2: C1-C2-C5-S6 -81°; C2-C5-S6-N7 51°; C5-S6-N7-H26 57°; hydrogen bond N14-H···O8 2.06 Å, 4.8
- 3: C1-C2-C5-S6 47°; C2-C5-S6-N7 -80°; C5-S6-N7-H26 114°; hydrogen bond N14-H···O8 2.12 Å, 11.0
- 4: C1-C2-C5-S6 -41°; C2-C5-S6-N7 -166°; C5-S6-N7-H26 -52°; hydrogen bond N7-H···N14 2.12 Å, 21.1
- 5: C1-C2-C5-S6 -44°; C2-C5-S6-N7 -167°; C5-S6-N7-H26 137°, 21.6